Bond strengths of C=CC[Si](C)(C)c1nnsn1 (calculated, gas phase, 298.15 K, ±0.5 kcal/mol)

bond: radicals formed; bond dissociation enthalpy (kcal/mol)
- C-C: vinyl radical ([CH]=C) + [CH2][Si](C)(C)c1nnsn1; 99.9
- C-Si: allyl radical ([CH2]C=C) + C[Si](C)c1nnsn1; 76.5
- C-Si: C=CC[Si](C)c1nnsn1 + methyl radical ([CH3]); 91.7
- C-Si: C=CC[Si](C)C + [c]1nnsn1; 110.2
- C-H: [CH]=CC[Si](C)(C)c1nnsn1 + hydrogen atom ([H]); 111.3
- C-H: C=[C]C[Si](C)(C)c1nnsn1 + hydrogen atom ([H]); 107.2
- C-H: C=C[CH][Si](C)(C)c1nnsn1 + hydrogen atom ([H]); 86.7
- C-H: [CH2][Si](C)(CC=C)c1nnsn1 + hydrogen atom ([H]); 101.6